Bond strengths, computed (gas phase, 298.15 K, ±2 kJ/mol)

OB(O)C=C(c1ccccc1)C1CC1:

| bond | radicals formed | bond dissociation enthalpy (kJ/mol) |
| --- | --- | --- |
| C-H | OB(O)C=C([C]1CC1)c1ccccc1 + [H] (hydrogen atom) | 392.8 |
| C-C | OB(O)C=[C]c1ccccc1 + [CH]1CC1 | 417.1 |
| C-H | OB(O)[C]=C(c1ccccc1)C1CC1 + [H] (hydrogen atom) | 436.4 |
| C-H | OB(O)C=C(c1ccccc1)C1[CH]C1 + [H] (hydrogen atom) | 453.5 |
| C-C | OB(O)C=[C]C1CC1 + [c]1ccccc1 (phenyl radical) | 457.4 |
| C-H | OB(O)C=C(c1c[c]ccc1)C1CC1 + [H] (hydrogen atom) | 466.5 |
| C-H | OB(O)C=C(c1[c]cccc1)C1CC1 + [H] (hydrogen atom) | 472.5 |
| C-H | OB(O)C=C(c1cc[c]cc1)C1CC1 + [H] (hydrogen atom) | 473.9 |
| O-H | [O]B(O)C=C(c1ccccc1)C1CC1 + [H] (hydrogen atom) | 483.7 |
| C-B | O[B]O + [CH]=C(c1ccccc1)C1CC1 | 488.8 |
| B-O | [OH] (hydroxyl radical) + O[B]C=C(c1ccccc1)C1CC1 | 621.1 |

CC#CC1CCO1:

| bond | radicals formed | bond dissociation enthalpy (kJ/mol) |
| --- | --- | --- |
| C-H | CC#C[C]1CCO1 + [H] (hydrogen atom) | 351.2 |
| C-H | [CH2]C#CC1CCO1 + [H] (hydrogen atom) | 380.2 |
| C-H | CC#CC1C[CH]O1 + [H] (hydrogen atom) | 399.3 |
| C-H | CC#CC1[CH]CO1 + [H] (hydrogen atom) | 429.6 |
| C-C | [C]#CC + [CH]1CCO1 | 500.9 |
| C-C | [CH3] (methyl radical) + [C]#CC1CCO1 | 526.5 |

CC(=O)c1cccc(C=CCN)c1:

| bond | radicals formed | bond dissociation enthalpy (kJ/mol) |
| --- | --- | --- |
| C-N | [CH2]C=Cc1cccc(C(C)=O)c1 + [NH2] (amino radical) | 279.4 |
| C-H | CC(=O)c1cccc(C=C[CH]N)c1 + [H] (hydrogen atom) | 306.1 |
| C-C | [CH3] (methyl radical) + NCC=Cc1cccc([C]=O)c1 | 355.5 |
| C-C | [CH]=Cc1cccc(C(C)=O)c1 + [CH2]N | 397.0 |
| C-H | [CH2]C(=O)c1cccc(C=CCN)c1 + [H] (hydrogen atom) | 404.3 |
| C-C | C[C]=O (acetyl radical) + NCC=Cc1c[c]ccc1 | 409.7 |
| N-H | CC(=O)c1cccc(C=CC[NH])c1 + [H] (hydrogen atom) | 418.8 |
| C-H | CC(=O)c1cccc([C]=CCN)c1 + [H] (hydrogen atom) | 436.5 |
| C-H | CC(=O)c1cccc(C=[C]CN)c1 + [H] (hydrogen atom) | 451.4 |
| C-H | CC(=O)c1[c]c(C=CCN)ccc1 + [H] (hydrogen atom) | 465.7 |
| C-H | CC(=O)c1[c]ccc(C=CCN)c1 + [H] (hydrogen atom) | 469.4 |
| C-H | CC(=O)c1cc[c]c(C=CCN)c1 + [H] (hydrogen atom) | 469.9 |
| C-H | CC(=O)c1c[c]cc(C=CCN)c1 + [H] (hydrogen atom) | 471.7 |
| C-C | CC(=O)c1c[c]ccc1 + [CH]=CCN | 489.2 |

O=C=CCC(F)(F)F:

| bond | radicals formed | bond dissociation enthalpy (kJ/mol) |
| --- | --- | --- |
| C-C | [CH2]C=C=O + F[C](F)F | 372.6 |
| C-H | O=C=C[CH]C(F)(F)F + [H] (hydrogen atom) | 378.5 |
| C-C | [CH]=C=O + [CH2]C(F)(F)F | 395.0 |
| C-H | O=C=[C]CC(F)(F)F + [H] (hydrogen atom) | 431.7 |
| C-F | O=C=CC[C](F)F + [F] (fluorine atom) | 533.8 |

C=CCC(=O)C=CC(C)=O:

| bond | radicals formed | bond dissociation enthalpy (kJ/mol) |
| --- | --- | --- |
| C-C | [CH2]C=C (allyl radical) + CC(=O)C=C[C]=O | 291.6 |
| C-H | C=C[CH]C(=O)C=CC(C)=O + [H] (hydrogen atom) | 334.3 |
| C-C | C=CCC(=O)C=C[C]=O + [CH3] (methyl radical) | 358.9 |
| C-C | [CH]=C (vinyl radical) + [CH2]C(=O)C=CC(C)=O | 392.2 |
| C-C | C=CC[C]=O + [CH]=CC(C)=O | 394.6 |
| C-C | [CH]=CC(=O)CC=C + C[C]=O (acetyl radical) | 394.7 |
| C-H | [CH2]C(=O)C=CC(=O)CC=C + [H] (hydrogen atom) | 404.4 |
| C-H | C=CCC(=O)C=[C]C(C)=O + [H] (hydrogen atom) | 445.8 |
| C-H | C=[C]CC(=O)C=CC(C)=O + [H] (hydrogen atom) | 453.8 |
| C-H | C=CCC(=O)[C]=CC(C)=O + [H] (hydrogen atom) | 455.0 |
| C-H | [CH]=CCC(=O)C=CC(C)=O + [H] (hydrogen atom) | 466.7 |

CS(=O)(=O)c1cccnc1Br:

| bond | radicals formed | bond dissociation enthalpy (kJ/mol) |
| --- | --- | --- |
| C-S | [CH3] (methyl radical) + O=[S](=O)c1cccnc1Br | 304.8 |
| C-Br | CS(=O)(=O)c1[c]nccc1 + [Br] (bromine atom) | 314.1 |
| C-S | C[S](=O)=O + Brc1[c]cccn1 | 332.6 |
| C-H | [CH2]S(=O)(=O)c1cccnc1Br + [H] (hydrogen atom) | 435.7 |
| C-H | CS(=O)(=O)c1cc[c]nc1Br + [H] (hydrogen atom) | 454.9 |
| C-H | CS(=O)(=O)c1c[c]cnc1Br + [H] (hydrogen atom) | 479.4 |
| C-H | CS(=O)(=O)c1[c]ccnc1Br + [H] (hydrogen atom) | 479.9 |

COC(=O)c1ccc(OC)[nH]1:

| bond | radicals formed | bond dissociation enthalpy (kJ/mol) |
| --- | --- | --- |
| C-O | COC(=O)c1ccc([O])[nH]1 + [CH3] (methyl radical) | 206.3 |
| N-H | COC(=O)C1=CC=C(OC)[N]1 + [H] (hydrogen atom) | 360.6 |
| C-O | [CH3] (methyl radical) + COc1ccc(C([O])=O)[nH]1 | 363.1 |
| C-H | [CH2]Oc1ccc(C(=O)OC)[nH]1 + [H] (hydrogen atom) | 413.4 |
| C-H | [CH2]OC(=O)c1ccc(OC)[nH]1 + [H] (hydrogen atom) | 413.6 |
| C-O | C[O] (methoxy radical) + COc1ccc([C]=O)[nH]1 | 417.6 |
| C-O | COC(=O)c1cc[c][nH]1 + C[O] (methoxy radical) | 452.3 |
| C-C | CO[C]=O + COc1cc[c][nH]1 | 501.5 |
| C-H | COC(=O)c1[c]cc(OC)[nH]1 + [H] (hydrogen atom) | 501.8 |
| C-H | COC(=O)c1c[c]c(OC)[nH]1 + [H] (hydrogen atom) | 502.5 |

CCC(C)(C)[N+](=O)[O-]:

| bond | radicals formed | bond dissociation enthalpy (kJ/mol) |
| --- | --- | --- |
| C-N | CC[C](C)C + O=[N+][O-] | 263.1 |
| C-C | [CH2]C (ethyl radical) + C[C](C)[N+](=O)[O-] | 348.4 |
| C-C | CC[C](C)[N+](=O)[O-] + [CH3] (methyl radical) | 353.5 |
| C-C | [CH3] (methyl radical) + [CH2]C(C)(C)[N+](=O)[O-] | 380.8 |
| C-H | C[CH]C(C)(C)[N+](=O)[O-] + [H] (hydrogen atom) | 417.4 |
| C-H | [CH2]CC(C)(C)[N+](=O)[O-] + [H] (hydrogen atom) | 425.3 |
| C-H | [CH2]C(C)(CC)[N+](=O)[O-] + [H] (hydrogen atom) | 430.7 |